**Computed reaction enthalpies from bond strengths (gas phase, 298.15 K, bond dissociation enthalpies in kJ/mol, machine-learned potential, ±3 kJ/mol)**

C#CCC1C=C(Oc2ccccc2)C1 + Cl -> C#CCC1C=C(Cl)C1 + Oc1ccccc1: ΔH 3.4 kJ/mol
  broken: C-O in C#CCC1C=C(Oc2ccccc2)C1 351.6, Cl-H in Cl 431.1
  formed: C-Cl in C#CCC1C=C(Cl)C1 412.7, O-H in Oc1ccccc1 366.6